**Cactus cut from silver chloride, Ag15Cl15, calculated**

Root-mean-square spreads of the atoms along three axes (Å): as cut 5.0 × 2.8 × 1.1, relaxed 3.0 × 2.1 × 2.0

Energy released: 9.1 eV, ±2%

**Dog cut from silicon, H42Si29, heated, 1.5 ps at each temperature**

| temperature (K) | bonds left from before heating | pieces | outcome |
| --- | --- | --- | --- |
| 300 | 100% | 1 | holds its shape |
| 700 | 100% | 1 | holds its shape |
| 1100 | 100% | 1 | holds its shape |
| 1600 | 100% | 1 | holds its shape |
| 2200 | 99% | 1 | holds its shape |

**Horse cut from copper chloride, Cu19Cl19**

Root-mean-square spreads of the atoms along three axes (Å): as cut 4.7 × 3.8 × 1.5, relaxed 3.3 × 2.8 × 1.7

Energy released: 20.6 eV, ±2%